**Enthalpies of homolysis (calculated, gas phase, 298.15 K, from a machine-learned potential, ±0.5 kcal/mol)**

**CC#CC[SiH2]C(=O)OC**

bond: radicals formed | enthalpy of homolysis (kcal/mol)
- C-O: CC#CC[SiH2]C([O])=O + [CH3] | 70.4
- C-Si: [CH2]C#CC + COC(=O)[SiH2] | 76.7
- C-Si: CC#CC[SiH2] + CO[C]=O | 84.9
- C-H: CC#C[CH][SiH2]C(=O)OC + [H] | 87.8
- C-H: [CH2]C#CC[SiH2]C(=O)OC + [H] | 90.5
- Si-H: CC#CC[SiH]C(=O)OC + [H] | 91.6
- C-O: CC#CC[SiH2][C]=O + C[O] | 93.8
- C-H: [CH2]OC(=O)[SiH2]CC#CC + [H] | 99.2
- C-C: [C]#CC + [CH2][SiH2]C(=O)OC | 123.0
- C-C: [CH3] + [C]#CC[SiH2]C(=O)OC | 124.1

**CCC1CC(Br)C(=O)O1**

- C-Br: CCC1C[CH]C(=O)O1 + [Br] | 62.8
- C-C: [CH2]C + O=C1O[CH]CC1Br | 90.7
- C-C: [CH3] + [CH2]C1CC(Br)C(=O)O1 | 91.3
- C-H: CCC1C[C](Br)C(=O)O1 + [H] | 92.4
- C-H: CCC1[CH]C(Br)C(=O)O1 + [H] | 97.0
- C-H: CC[C]1CC(Br)C(=O)O1 + [H] | 97.3
- C-H: C[CH]C1CC(Br)C(=O)O1 + [H] | 99.9
- C-H: [CH2]CC1CC(Br)C(=O)O1 + [H] | 101.9

**C=Cc1cccc(CC(N)=O)c1**

- C-C: [CH2]c1cccc(C=C)c1 + N[C]=O | 75.6
- C-H: C=Cc1cccc([CH]C(N)=O)c1 + [H] | 89.0
- C-C: C=Cc1c[c]ccc1 + [CH2]C(N)=O | 100.1
- C-N: C=Cc1cccc(C[C]=O)c1 + [NH2] | 100.1
- C-H: C=[C]c1cccc(CC(N)=O)c1 + [H] | 103.2
- C-H: [CH]=Cc1cccc(CC(N)=O)c1 + [H] | 110.9
- C-H: C=Cc1[c]c(CC(N)=O)ccc1 + [H] | 112.2
- N-H: C=Cc1cccc(CC([NH])=O)c1 + [H] | 112.8
- C-H: C=Cc1c[c]cc(CC(N)=O)c1 + [H] | 112.8
- C-H: C=Cc1cc[c]c(CC(N)=O)c1 + [H] | 113.2
- C-H: C=Cc1[c]ccc(CC(N)=O)c1 + [H] | 113.3
- C-C: [CH]=C + NC(=O)Cc1c[c]ccc1 | 116.0